Calculated positions (Å) and forces (eV/Å, ±0.009), one bond to hydrogen stretched or pressed. Atoms in the order of the SMILES, hydrogens last

molecule                            bond     relaxed length (Å)  length (Å)  force on H, away from its neighbour (eV/Å)  energy above the relaxed shape (eV)
C=C/C=C(\C(=O)C(C)C)c1ccc(Cl)cc1    C12–H29  1.079               1.294       -4.225                                      0.555
N#C[C@H](N)Cc1ccc([N+](=O)[O-])cc1  C5–H18   1.091               1.199       -2.631                                      0.159
C=C[C@H](N/C=C\CC#N)c1ccccc1        C5–H21   1.082               1.407       -4.742                                      1.035

C=C/C=C(\C(=O)C(C)C)c1ccc(Cl)cc1

atom x y z Fx Fy Fz
C1 -0.256 2.373 3.687 0.030 0.011 -0.011
C2 -0.525 1.394 2.812 -0.032 -0.024 -0.013
C3 0.408 1.036 1.761 0.028 0.062 0.038
C4 0.237 0.097 0.807 -0.007 -0.040 -0.034
C5 -1.015 -0.733 0.748 -0.014 -0.002 0.026
O6 -1.489 -1.235 1.747 0.014 0.016 -0.024
C7 -1.694 -0.849 -0.608 0.022 -0.014 -0.001
C8 -2.867 -1.812 -0.554 0.002 0.010 0.021
C9 -2.124 0.548 -1.063 -0.036 0.011 0.022
C10 1.258 -0.116 -0.240 0.034 -0.010 -0.029
C11 1.900 0.960 -0.859 0.095 0.190 -0.084
C12 2.880 0.753 -1.823 1.661 2.953 -1.632
C13 3.218 -0.547 -2.176 0.171 0.166 -0.170
Cl14 4.430 -0.814 -3.381 -0.008 -0.024 0.011
C15 2.593 -1.635 -1.581 -0.025 0.021 0.028
C16 1.617 -1.413 -0.621 -0.021 -0.030 0.014
H17 -0.956 2.641 4.463 -0.006 -0.001 0.011
H18 0.676 2.923 3.642 -0.013 -0.010 0.002
H19 -1.452 0.842 2.883 0.012 0.010 0.000
H20 1.332 1.607 1.741 -0.014 -0.011 0.001
H21 -0.948 -1.214 -1.317 -0.005 -0.001 0.003
H22 -2.556 -2.797 -0.215 0.002 -0.004 -0.004
H23 -3.317 -1.907 -1.541 -0.003 -0.001 -0.013
H24 -3.625 -1.452 0.140 -0.003 -0.002 -0.003
H25 -2.837 0.976 -0.356 0.012 -0.009 -0.011
H26 -1.276 1.227 -1.145 0.010 0.003 -0.006
H27 -2.609 0.488 -2.036 0.002 0.001 -0.005
H28 1.618 1.970 -0.597 -0.008 -0.012 0.005
H29 3.467 1.752 -2.399 -1.904 -3.278 1.865
H30 2.873 -2.639 -1.867 0.002 0.017 -0.002
H31 1.139 -2.261 -0.146 0.002 0.006 -0.006

N#C[C@H](N)Cc1ccc([N+](=O)[O-])cc1

atom x y z Fx Fy Fz
N1 1.245 1.679 2.923 -0.019 -0.002 -0.005
C2 0.200 1.645 2.427 0.035 0.009 0.015
C3 -1.132 1.570 1.787 0.034 0.106 -0.013
N4 -1.859 0.353 2.103 -0.017 0.009 -0.034
C5 -0.996 1.737 0.265 1.130 2.006 -0.419
C6 -0.264 0.595 -0.384 0.075 0.086 -0.023
C7 1.129 0.601 -0.471 0.029 -0.014 0.000
C8 1.811 -0.463 -1.045 0.006 0.025 0.022
C9 1.077 -1.535 -1.528 0.026 0.005 0.004
N10 1.789 -2.664 -2.139 -0.031 -0.023 -0.014
O11 1.121 -3.615 -2.518 0.007 0.007 0.000
O12 3.005 -2.584 -2.231 0.015 0.005 0.006
C13 -0.306 -1.576 -1.458 -0.027 -0.019 0.000
C14 -0.970 -0.501 -0.883 -0.031 0.008 -0.005
H15 -1.712 2.414 2.162 0.010 -0.013 0.002
H16 -2.028 0.289 3.097 0.000 0.002 0.006
H17 -1.314 -0.459 1.839 0.011 -0.020 -0.005
H18 -0.428 2.769 0.042 -1.258 -2.258 0.490
H19 -2.006 1.807 -0.134 0.021 0.080 -0.024
H20 1.688 1.443 -0.084 -0.007 -0.006 -0.007
H21 2.887 -0.473 -1.122 -0.009 -0.001 -0.002
H22 -0.836 -2.430 -1.850 0.003 0.012 0.006
H23 -2.050 -0.510 -0.822 -0.002 -0.005 -0.001

C=C[C@H](N/C=C\CC#N)c1ccccc1

atom x y z Fx Fy Fz
C1 0.351 -1.565 2.167 -0.021 -0.006 -0.014
C2 -0.417 -1.773 1.100 -0.008 0.007 0.003
C3 -0.250 -1.098 -0.240 -0.057 -0.012 0.027
N4 0.963 -0.302 -0.370 0.013 -0.466 -0.152
C5 2.183 -0.939 -0.375 -0.173 -3.849 -0.840
C6 3.382 -0.368 -0.177 0.059 -0.422 -0.085
C7 3.563 1.099 0.117 -0.120 0.044 -0.026
C8 2.776 1.537 1.276 0.006 0.007 -0.001
N9 2.094 1.841 2.160 -0.009 0.005 0.012
C10 -1.444 -0.222 -0.555 -0.008 0.011 0.019
C11 -1.876 0.728 0.370 -0.013 0.012 -0.005
C12 -2.947 1.563 0.070 0.016 -0.014 -0.005
C13 -3.605 1.445 -1.150 0.000 0.012 0.010
C14 -3.182 0.495 -2.072 -0.006 0.008 0.010
C15 -2.103 -0.331 -1.776 0.005 -0.016 -0.027
H16 1.188 -0.882 2.146 0.013 0.003 0.004
H17 0.150 -2.077 3.097 0.000 0.001 0.002
H18 -1.257 -2.457 1.161 0.017 0.011 -0.002
H19 -0.199 -1.876 -1.007 0.028 0.017 0.001
H20 0.918 0.583 0.112 0.059 0.009 0.058
H21 2.118 -2.313 -0.671 0.185 4.633 0.993
H22 4.266 -0.980 -0.252 -0.013 0.028 0.006
H23 3.254 1.717 -0.732 0.010 -0.002 0.010
H24 4.608 1.326 0.313 0.027 -0.022 0.003
H25 -1.379 0.808 1.329 -0.005 -0.001 -0.002
H26 -3.272 2.299 0.792 -0.003 0.003 0.003
H27 -4.442 2.088 -1.378 0.004 -0.006 -0.003
H28 -3.690 0.397 -3.021 -0.001 -0.001 -0.011
H29 -1.768 -1.064 -2.499 -0.005 0.007 0.013